**Conformers, calculated (gas phase, atoms numbered as in the SMILES, hydrogens last, from a machine-learned potential, ±0.4 kJ/mol)**

O=C(CCO)c1cn[nH]c1B(O)O

conformer,shape,energy above the lowest (kJ/mol)
1,O1-C2-C3-C4 72°; C2-C3-C4-O5 66°; C3-C4-O5-H18 -173°; O1-C2-C6-C7 -175°; N9-C10-B11-O12 -2°; hydrogen bond O13-H···O1 1.73 Å,0.00
2,O1-C2-C3-C4 -85°; C2-C3-C4-O5 -71°; C3-C4-O5-H18 73°; O1-C2-C6-C7 177°; N9-C10-B11-O12 1°; hydrogen bond O13-H···O1 1.74 Å,0.24
3,O1-C2-C3-C4 93°; C2-C3-C4-O5 177°; C3-C4-O5-H18 177°; O1-C2-C6-C7 -180°; N9-C10-B11-O12 0°; hydrogen bond O13-H···O1 1.74 Å,2.87
4,O1-C2-C3-C4 111°; C2-C3-C4-O5 -58°; C3-C4-O5-H18 176°; O1-C2-C6-C7 172°; N9-C10-B11-O12 3°; hydrogen bond O13-H···O1 1.74 Å,5.09

CC/C=C/CC(C)(C)C

conformer,shape,energy above the lowest (kJ/mol)
1,C1-C2-C3-C4 118°; C3-C4-C5-C6 114°; C4-C5-C6-C7 -61°,0.00
2,C1-C2-C3-C4 -118°; C3-C4-C5-C6 115°; C4-C5-C6-C7 180°,0.29
3,C1-C2-C3-C4 118°; C3-C4-C5-C6 0°; C4-C5-C6-C7 -63°,16.03

CC(=O)Cc1ccc([N+](=O)[O-])cc1

conformer,shape,energy above the lowest (kJ/mol)
1,C1-C2-C4-C5 81°; C2-C4-C5-C6 65°; C7-C8-N9-O10 0°,0.00
2,C1-C2-C4-C5 -179°; C2-C4-C5-C6 88°; C7-C8-N9-O10 0°,2.29

COC(=O)[C@@](O)(c1ncnc([N+](=O)[O-])n1)c1cnncc1Br

conformer,shape,energy above the lowest (kJ/mol)
1,C1-O2-C3-O4 -5°; O2-C3-C5-O6 173°; C3-C5-O6-H26 10°; C3-C5-C7-N8 171°; N10-C11-N12-O13 47°; hydrogen bond O6-H···O4 1.95 Å,0.00
2,C1-O2-C3-O4 -2°; O2-C3-C5-O6 73°; C3-C5-O6-H26 89°; C3-C5-C7-N8 -93°; N10-C11-N12-O13 41°; hydrogen bond O6-H···N8 2.02 Å,5.97
3,C1-O2-C3-O4 -2°; O2-C3-C5-O6 73°; C3-C5-O6-H26 85°; C3-C5-C7-N8 91°; N10-C11-N12-O13 142°; hydrogen bond O6-H···N15 2.04 Å,6.74
4,C1-O2-C3-O4 0°; O2-C3-C5-O6 -165°; C3-C5-O6-H26 -9°; C3-C5-C7-N8 106°; N10-C11-N12-O13 -120°; hydrogen bond O6-H···O4 2.01 Å,8.96
5,C1-O2-C3-O4 -5°; O2-C3-C5-O6 163°; C3-C5-O6-H26 13°; C3-C5-C7-N8 -175°; N10-C11-N12-O13 42°; hydrogen bond O6-H···O4 2.03 Å,11.19